# Bond lengths and angles, calculated (isolated molecules, atoms numbered as in the SMILES, hydrogens last)

## COC(=O)[C@H]1CCC[C@H](c2ccccc2)N1

bond: length (Å)
- C1-O2: 1.433
- O2-C3: 1.342
- C3=O4: 1.205
- C3-C5: 1.529
- C5-C6: 1.527
- C6-C7: 1.523
- C7-C8: 1.524
- C8-C9: 1.527
- C9-C10: 1.507
- C10:C11: 1.396
- C11:C12: 1.389
- C12:C13: 1.392
- C13:C14: 1.390
- C14:C15: 1.392
- C9-N16: 1.468
- N16-C5: 1.451
- C15:C10: 1.393

angle: value (degrees)
- C1-O2-C3: 114.4
- O2-C3-O4: 123.2
- O2-C3-C5: 112.2
- O4-C3-C5: 124.6
- C3-C5-C6: 112.9
- C3-C5-N16: 112.5
- C6-C5-N16: 110.1
- C5-C6-C7: 110.8
- C6-C7-C8: 110.1
- C7-C8-C9: 110.5
- C8-C9-C10: 111.7
- C8-C9-N16: 108.9
- C10-C9-N16: 109.5
- C9-C10-C11: 120.7

## COC(=O)[C@H]1CCCCN1

bond: length (Å)
- C1-O2: 1.432
- O2-C3: 1.340
- C3=O4: 1.205
- C3-C5: 1.513
- C5-C6: 1.524
- C6-C7: 1.526
- C7-C8: 1.525
- C8-C9: 1.521
- C9-N10: 1.455
- N10-C5: 1.449

angle: value (degrees)
- C1-O2-C3: 114.4
- O2-C3-O4: 123.5
- O2-C3-C5: 112.3
- O4-C3-C5: 124.2
- C3-C5-C6: 114.6
- C3-C5-N10: 108.5
- C6-C5-N10: 109.4
- C5-C6-C7: 109.4
- C6-C7-C8: 111.2
- C7-C8-C9: 110.3
- C8-C9-N10: 109.0
- C9-N10-C5: 111.6

## CO[C@H]1CCC[C@@H](C(C)(C)C)N1

bond: length (Å)
- C1-O2: 1.416
- O2-C3: 1.402
- C3-C4: 1.515
- C4-C5: 1.525
- C5-C6: 1.528
- C6-C7: 1.531
- C7-C8: 1.543
- C8-C9: 1.529
- C8-C10: 1.528
- C8-C11: 1.529
- C7-N12: 1.467
- N12-C3: 1.456

angle: value (degrees)
- C1-O2-C3: 113.0
- O2-C3-C4: 107.9
- O2-C3-N12: 110.0
- C4-C3-N12: 112.6
- C3-C4-C5: 109.9
- C4-C5-C6: 111.7
- C5-C6-C7: 110.4
- C6-C7-C8: 115.4
- C6-C7-N12: 110.9
- C8-C7-N12: 110.4
- C7-C8-C9: 109.8
- C7-C8-C10: 108.7
- C7-C8-C11: 111.7
- C9-C8-C10: 108.5

## CO[C@H]1CCC[C@H](C(C)C)N1

bond: length (Å)
- C1-O2: 1.406
- O2-C3: 1.429
- C3-C4: 1.515
- C4-C5: 1.523
- C5-C6: 1.525
- C6-C7: 1.525
- C7-C8: 1.531
- C8-C9: 1.527
- C8-C10: 1.526
- C7-N11: 1.465
- N11-C3: 1.440

angle: value (degrees)
- C1-O2-C3: 113.0
- O2-C3-C4: 106.1
- O2-C3-N11: 114.7
- C4-C3-N11: 110.0
- C3-C4-C5: 110.2
- C4-C5-C6: 110.8
- C5-C6-C7: 111.4
- C6-C7-C8: 112.9
- C6-C7-N11: 107.7
- C8-C7-N11: 109.6
- C7-C8-C9: 111.6
- C7-C8-C10: 111.3
- C9-C8-C10: 109.2
- C7-N11-C3: 114.8

## CO[C@H]1CCC[C@@H](C(C)C)N1

bond: length (Å)
- C1-O2: 1.418
- O2-C3: 1.408
- C3-C4: 1.519
- C4-C5: 1.525
- C5-C6: 1.525
- C6-C7: 1.523
- C7-C8: 1.532
- C8-C9: 1.524
- C8-C10: 1.524
- C7-N11: 1.464
- N11-C3: 1.455

angle: value (degrees)
- C1-O2-C3: 115.2
- O2-C3-C4: 114.5
- O2-C3-N11: 109.5
- C4-C3-N11: 109.3
- C3-C4-C5: 109.7
- C4-C5-C6: 110.1
- C5-C6-C7: 110.2
- C6-C7-C8: 114.7
- C6-C7-N11: 108.6
- C8-C7-N11: 109.3
- C7-C8-C9: 111.5
- C7-C8-C10: 113.2
- C9-C8-C10: 110.8
- C7-N11-C3: 113.1